## Reaction enthalpies from bond strengths, computed (gas phase, 298.15 K, bond dissociation enthalpies in kcal/mol, ±0.6 kcal/mol)

C1=CC(Oc2ccccc2)C=CN1 + hydrogen bromide, Br -> BrC1C=CNC=C1 + phenol, Oc1ccccc1: ΔH -7.0 kcal/mol
  broken: C-O in C1=CC(Oc2ccccc2)C=CN1 42.4, Br-H in hydrogen bromide, Br 87.2
  formed: C-Br in BrC1C=CNC=C1 49.0, O-H in phenol, Oc1ccccc1 87.6

CC(=O)Oc1ccc(C(N)=O)cc1CO + chlorine, ClCl -> CC(=O)Oc1ccc(C(N)=O)cc1C(O)Cl + hydrogen chloride, Cl: ΔH -31.2 kcal/mol
  broken: C-H in CC(=O)Oc1ccc(C(N)=O)cc1CO 86.1, Cl-Cl in chlorine, ClCl 57.8
  formed: C-Cl in CC(=O)Oc1ccc(C(N)=O)cc1C(O)Cl 72.1, H-Cl in hydrogen chloride, Cl 103.0

FC(F)C1CCC(Cc2ccccc2)C1 + chloromethane, CCl -> toluene, Cc1ccccc1 + FC(F)C1CCC(CCl)C1: ΔH -1.3 kcal/mol
  broken: C-C in FC(F)C1CCC(Cc2ccccc2)C1 103.2, C-Cl in chloromethane, CCl 83.6
  formed: C-C in toluene, Cc1ccccc1 103.0, C-Cl in FC(F)C1CCC(CCl)C1 85.1